Electron affinities of radicals (calculated, isolated molecules, 298.15 K, ±0.5 kcal/mol)

radical: anion, electron affinity (kcal/mol)
CC(=O)[CH]C(O)[Si](C)(C)C: CC(=O)[CH-]C(O)[Si](C)(C)C, 46.9
CC(=O)CC([O])[Si](C)(C)C: CC(=O)CC([O-])[Si](C)(C)C, 48.0
[CH2]C(=O)CC(O)[Si](C)(C)C: [CH2-]C(=O)CC(O)[Si](C)(C)C, 55.7
CS(=O)(=O)[CH]N=CCC#N: CS(=O)(=O)[CH-]N=CCC#N, 56.2
[CH2]S(=O)(=O)CN=CCC#N: [CH2-]S(=O)(=O)CN=CCC#N, 61.1
N#Cc1ccc(C([O])CCN)cc1: N#Cc1ccc(C([O-])CCN)cc1, 64.4
CS(=O)(=O)CN=C[CH]C#N: CS(=O)(=O)CN=C[CH-]C#N, 68.2